Heats of reaction (calculated, gas phase, 298.15 K, machine-learned potential, ±3 kJ/mol):

reaction	type	reaction enthalpy (kJ/mol)
C#CC(N)C(=O)OCc1ccccc1 + O → C#CC(N)C(=O)O + OCc1ccccc1	hydrolysis of the C(=O)-O bond	20
C#CC(N)C(=O)OCc1ccccc1 + C → C#CCN + CC(=O)OCc1ccccc1	exchange of groups with methane	4
C#CC(N)C(=O)OCc1ccccc1 + ClCl → C#CC(N)C(=O)OCc1ccc(Cl)cc1 + Cl	chlorination of the aromatic ring	-123
C#CC(N)C(=O)OCc1ccccc1 + C → C#C + CC(N)C(=O)OCc1ccccc1	exchange of groups with methane	7
C#CC(N)C(=O)OCc1ccccc1 + ClCl → C#CC(N)C(=O)OC(Cl)c1ccccc1 + Cl	chlorination of a saturated carbon	-120
C#CC(N)C(=O)OCc1ccccc1 + ClCl → C#CC(N)C(=O)OCc1ccccc1Cl + Cl	chlorination of the aromatic ring	-122
C#CC(N)C(=O)OCc1ccccc1 + O[N+](=O)[O-] → C#CC(N)C(=O)OCc1cccc([N+](=O)[O-])c1 + O	nitration of the aromatic ring with nitric acid	-127
C#CC(N)C(=O)OCc1ccccc1 + ClCl → C#CC(N)(Cl)C(=O)OCc1ccccc1 + Cl	chlorination of a saturated carbon	-123
C#CCOC(=O)C(N)Br + Cl → C#CCOC(=O)C(N)Cl + Br	exchange of bromine for chlorine	11
C#CCOC(=O)C(N)Br + C → C#C + CCOC(=O)C(N)Br	exchange of groups with methane	6
C#CCOC(=O)C(N)Br + ClCl → C#CCOC(=O)C(N)(Cl)Br + Cl	chlorination of a saturated carbon	-96
C#CCOC(=O)C(N)Br + N → C#CCOC(=O)C(N)N + Br	exchange of bromine for amino	17
C#CCOC(=O)C(N)Br + O → C#CCO + NC(Br)C(=O)O	hydrolysis of the C(=O)-O bond	15
C#CCOC(=O)C(N)Br + [H][H] → C=CCOC(=O)C(N)Br	hydrogenation of the C#C bond to C=C	-182
C#CCOC(=O)C(N)Br + C → C#CC + COC(=O)C(N)Br	exchange of groups with methane	-1
C#CCOC(=O)C(N)Br + ClCl → C#CC(Cl)OC(=O)C(N)Br + Cl	chlorination of a saturated carbon	-108
C#CCOC(=O)C(N)C#N + [H][H] → C=CCOC(=O)C(N)C#N	hydrogenation of the C#C bond to C=C	-183
C#CCOC(=O)C(N)C#N + ClCl → C#CC(Cl)OC(=O)C(N)C#N + Cl	chlorination of a saturated carbon	-106
C#CCOC(=O)C(N)C#N + ClCl → C#CCOC(=O)C(N)(Cl)C#N + Cl	chlorination of a saturated carbon	-113
C#CCOC(=O)C(N)C#N + C → C#CCOC=O + CC(N)C#N	exchange of groups with methane	14
C#CCOC(=O)C(N)C#N + C → C#CCOC(C)=O + N#CCN	exchange of groups with methane	-5
C#CCOC(=O)C(N)C#N + O → C#CCOC(=O)C(N)C(N)=O	addition of water to the C≡N bond	-100
C#CCOC(=O)C(N)C#N + O → C#CCO + N#CC(N)C(=O)O	hydrolysis of the C(=O)-O bond	14
C#CCOC(=O)C(N)C(=O)O + C → C#CCOC(C)=O + NCC(=O)O	exchange of groups with methane	4
C#CCOC(=O)C(N)C(=O)O + CO → C#CCOC(=O)C(N)C(=O)OC + O	esterification with methanol	-19
C#CCOC(=O)C(N)C(=O)O + ClCl → C#CC(Cl)OC(=O)C(N)C(=O)O + Cl	chlorination of a saturated carbon	-104
C#CCOC(=O)C(N)C(=O)O + [H][H] → C=CCOC(=O)C(N)C(=O)O	hydrogenation of the C#C bond to C=C	-184
C#CCOC(=O)C(N)C(=O)O + O → C#CCO + NC(C(=O)O)C(=O)O	hydrolysis of the C(=O)-O bond	2
C#CCOC(=O)C(N)C(=O)O + ClCl → C#CCOC(=O)C(N)(Cl)C(=O)O + Cl	chlorination of a saturated carbon	-106
C#CCOC(=O)C(N)C(=O)O + CN → C#CCOC(=O)C(N)C(=O)NC + O	condensation of the acid with methylamine	-40
C#CCOC(=O)C(N)C(=O)O + C → C#C + CCOC(=O)C(N)C(=O)O	exchange of groups with methane	6
C#CCOC(=O)C(N)C(C)(C)C + ClCl → C#CC(Cl)OC(=O)C(N)C(C)(C)C + Cl	chlorination of a saturated carbon	-111
C#CCOC(=O)C(N)C(C)(C)C + ClCl → C#CCOC(=O)C(N)(Cl)C(C)(C)C + Cl	chlorination of a saturated carbon	-126
C#CCOC(=O)C(N)C(C)(C)C + O → C#CCO + CC(C)(C)C(N)C(=O)O	hydrolysis of the C(=O)-O bond	16
C#CCOC(=O)C(N)C(C)(C)C + [H][H] → C=CCOC(=O)C(N)C(C)(C)C	hydrogenation of the C#C bond to C=C	-180
C#CCOC(=O)C(N)C(C)(C)C + C → C#CCOC(C)=O + CC(C)(C)CN	exchange of groups with methane	17
C#CCOC(=O)C(N)C(C)C + O → C#CCO + CC(C)C(N)C(=O)O	hydrolysis of the C(=O)-O bond	14
C#CCOC(=O)C(N)C(C)C + C → C#CCOC(=O)CN + CC(C)C	exchange of groups with methane	21
C#CCOC(=O)C(N)C(C)C + C → C#CC + COC(=O)C(N)C(C)C	exchange of groups with methane	1
C#CCOC(=O)C(N)C(C)C + [H][H] → C=CCOC(=O)C(N)C(C)C	hydrogenation of the C#C bond to C=C	-180
C#CCOC(=O)C(N)C(C)C + ClCl → C#CCOC(=O)C(N)(Cl)C(C)C + Cl	chlorination of a saturated carbon	-137
C#CCOC(=O)C(N)C(C)C + ClCl → C#CC(Cl)OC(=O)C(N)C(C)C + Cl	chlorination of a saturated carbon	-112